Isomers (computed, gas phase, 298.15 K):

C2H4BrP (±0.6 kJ/mol):

isomer	relative enthalpy (kJ/mol)
P/C=C\Br	0
P/C=C/Br	3

C11H20 (±0.9 kJ/mol):

isomer	relative enthalpy (kJ/mol)
CC[C@H]1CC[C@@H](C2CC2)CC1	6
CC[C@H]1CC[C@H](C2CC2)CC1	0

C11H11FO2 (±3 kJ/mol):

isomer	relative enthalpy (kJ/mol)
C#CCOCOCc1ccc(F)cc1	248
O=C[C@@H](C[C@@H]1CO1)c1ccc(F)cc1	131
O=C(O)C[C@@H]1C[C@H]1c1ccc(F)cc1	0

C7H12N2O2 (±2 kJ/mol):

isomer	relative enthalpy (kJ/mol)
C=CCC(=O)N(C)CC(N)=O	4
C=C[C@@H](N/C=C\N)C(=O)OC	142
C[C@@]1(CC(N)=O)C[C@@H]2N[C@@H]2O1	69
C/N=C(\CCC(C)=O)C(N)=O	0
C=CCN(C)C(=O)CC(N)=O	0
C#C[C@@H](N)C(=O)OCN(C)C	228

C16H20N2O4S2 (±1.4 kJ/mol):

isomer	relative enthalpy (kJ/mol)
C#Cc1ccc(S(=O)(=O)[C@@]23CCNCCC[C@H]2C3)c(S(N)(=O)=O)c1	46
C#Cc1ccc(S(=O)(=O)[C@@]23CCNCCC[C@@H]2C3)c(S(N)(=O)=O)c1	0

C13H18N4O3 (±4 kJ/mol):

isomer	relative enthalpy (kJ/mol)
COCc1c[nH]c(C(=O)CC[C@@H](C)c2nnc[nH]2)c1O	110
CC(C)(C[N+](=O)[O-])c1ncnc2c1C[C@@H](/C=N/O)CC2	419
C[C@@H]1CCC[C@H](C(=O)Nc2ccnnc2C(N)=O)CO1	34
CC[C@@]1(NC(C)=O)C[C@@H]1NC(=O)c1ccnc(OC)n1	32
C=C(N)CON(C(=C)CCO)c1cc(C(C)=O)ncn1	324
CC(=O)N[C@@H]1CCCCC[C@H]1OC(=O)c1ncncn1	0